**Acidities (calculated, isolated molecules, 298.15 K, machine-learned potential, ±0.5 kcal/mol)**

CCCCCS

ion formed,atom,deprotonation enthalpy (kcal/mol)
CCCCC[S-],S,353.8

CCCCC[N+](=O)[O-]

ion formed,atom,deprotonation enthalpy (kcal/mol)
CCCC[CH-][N+](=O)[O-],C,355.8

CCCCNC(C)=O

ion formed,atom,deprotonation enthalpy (kcal/mol)
CCCC[N-]C(C)=O,N,359.6
[CH2-]C(=O)NCCCC,C,376.1